## Calculated reaction enthalpies from bond strengths (isolated molecules, 298.15 K, bond dissociation enthalpies in kcal/mol, machine-learned potential, ±0.5 kcal/mol)

Nc1cnc(F)nc1 + hydrogen chloride (Cl) -> NCl + Fc1ncccn1
Broken: N-C in Nc1cnc(F)nc1 105.6, Cl-H in hydrogen chloride (Cl) 103.0
Formed: N-Cl in NCl 61.3, C-H in Fc1ncccn1 116.1
ΔH = 208.6 - 177.4 = 31.2 kcal/mol